Conformers, computed (gas phase, atoms numbered as in the SMILES, hydrogens last, from a machine-learned potential, ±0.4 kJ/mol)

**C[Si](C)(C)[C@@H](O)C(=O)COc1ccccc1**

| conformer | shape | relative energy (kJ/mol) |
| --- | --- | --- |
| 1 | C1-Si2-C5-O6 -69°; Si2-C5-O6-H27 117°; Si2-C5-C7-O8 -107°; C5-C7-C9-O10 24°; C7-C9-O10-C11 74°; hydrogen bond O6-H···O8 1.99 Å | 0.00 |
| 2 | C1-Si2-C5-O6 57°; Si2-C5-O6-H27 114°; Si2-C5-C7-O8 -105°; C5-C7-C9-O10 21°; C7-C9-O10-C11 -172°; hydrogen bond O6-H···O8 2.01 Å | 0.12 |
| 3 | C1-Si2-C5-O6 173°; Si2-C5-O6-H27 116°; Si2-C5-C7-O8 -106°; C5-C7-C9-O10 24°; C7-C9-O10-C11 -172°; hydrogen bond O6-H···O8 2.00 Å | 0.13 |
| 4 | C1-Si2-C5-O6 -43°; Si2-C5-O6-H27 67°; Si2-C5-C7-O8 68°; C5-C7-C9-O10 49°; C7-C9-O10-C11 79° | 12.38 |
| 5 | C1-Si2-C5-O6 -45°; Si2-C5-O6-H27 69°; Si2-C5-C7-O8 67°; C5-C7-C9-O10 48°; C7-C9-O10-C11 78° | 12.40 |

**C[Si](C)(C)[C@@H](O)C(=O)C[N+](=O)[O-]**

| conformer | shape | relative energy (kJ/mol) |
| --- | --- | --- |
| 1 | C1-Si2-C5-O6 -65°; Si2-C5-O6-H23 112°; Si2-C5-C7-O8 -102°; C5-C7-C9-N10 -142°; C7-C9-N10-O11 -113°; hydrogen bond O6-H···O8 2.05 Å | 0.00 |
| 2 | C1-Si2-C5-O6 49°; Si2-C5-O6-H23 179°; Si2-C5-C7-O8 73°; C5-C7-C9-N10 -90°; C7-C9-N10-O11 -140°; hydrogen bond O6-H···O12 2.05 Å | 2.09 |
| 3 | C1-Si2-C5-O6 64°; Si2-C5-O6-H23 109°; Si2-C5-C7-O8 -99°; C5-C7-C9-N10 45°; C7-C9-N10-O11 81°; hydrogen bond O6-H···O8 2.06 Å | 3.58 |

**C[Si](C)(C)[C@@H](O)C(=O)Cc1ccco1**

| conformer | shape | relative energy (kJ/mol) |
| --- | --- | --- |
| 1 | C1-Si2-C5-O6 53°; Si2-C5-O6-H25 117°; Si2-C5-C7-O8 -106°; C5-C7-C9-C10 -135°; C7-C9-C10-C11 -112°; hydrogen bond O6-H···O8 2.00 Å | 0.00 |
| 2 | C1-Si2-C5-O6 55°; Si2-C5-O6-H25 117°; Si2-C5-C7-O8 -106°; C5-C7-C9-C10 59°; C7-C9-C10-C11 94°; hydrogen bond O6-H···O8 1.99 Å | 1.39 |
| 3 | C1-Si2-C5-O6 -72°; Si2-C5-O6-H25 63°; Si2-C5-C7-O8 58°; C5-C7-C9-C10 76°; C7-C9-C10-C11 97° | 8.62 |

**C[Si](C)(C)CC(=O)[C@@H](O)C#N**

| conformer | shape | relative energy (kJ/mol) |
| --- | --- | --- |
| 1 | C1-Si2-C5-C6 53°; Si2-C5-C6-O7 79°; C5-C6-C8-O9 172°; C6-C8-O9-H24 9°; hydrogen bond O9-H···O7 1.97 Å | 0.00 |
| 2 | C1-Si2-C5-C6 78°; Si2-C5-C6-O7 -65°; C5-C6-C8-O9 -173°; C6-C8-O9-H24 -4°; hydrogen bond O9-H···O7 1.95 Å | 0.17 |

**C[Si](C)(C)CC(=O)[C@@H](O)[C@@H]1CO1**

| conformer | shape | relative energy (kJ/mol) |
| --- | --- | --- |
| 1 | C1-Si2-C5-C6 175°; Si2-C5-C6-O7 82°; C5-C6-C8-O9 174°; C6-C8-O9-H25 4°; C6-C8-C10-C11 150°; hydrogen bond O9-H···O7 1.95 Å | 0.00 |
| 2 | C1-Si2-C5-C6 73°; Si2-C5-C6-O7 -66°; C5-C6-C8-O9 179°; C6-C8-O9-H25 -2°; C6-C8-C10-C11 144°; hydrogen bond O9-H···O7 1.95 Å | 0.66 |
| 3 | C1-Si2-C5-C6 50°; Si2-C5-C6-O7 75°; C5-C6-C8-O9 20°; C6-C8-O9-H25 170°; C6-C8-C10-C11 -96°; hydrogen bond O9-H···O12 2.23 Å | 10.66 |

**C[Si](C)(C)CC(=O)[C@@H](O)[C@H]1CO1**

| conformer | shape | relative energy (kJ/mol) |
| --- | --- | --- |
| 1 | C1-Si2-C5-C6 -67°; Si2-C5-C6-O7 76°; C5-C6-C8-O9 170°; C6-C8-O9-H25 11°; C6-C8-C10-C11 -132°; hydrogen bond O9-H···O7 1.96 Å | 0.00 |
| 2 | C1-Si2-C5-C6 53°; Si2-C5-C6-O7 81°; C5-C6-C8-O9 168°; C6-C8-O9-H25 9°; C6-C8-C10-C11 -11°; hydrogen bond O9-H···O7 1.95 Å | 0.31 |
| 3 | C1-Si2-C5-C6 -166°; Si2-C5-C6-O7 -85°; C5-C6-C8-O9 1°; C6-C8-O9-H25 91°; C6-C8-C10-C11 -163°; hydrogen bond O9-H···O12 2.08 Å | 3.24 |
| 4 | C1-Si2-C5-C6 170°; Si2-C5-C6-O7 78°; C5-C6-C8-O9 165°; C6-C8-O9-H25 11°; C6-C8-C10-C11 92°; hydrogen bond O9-H···O7 1.98 Å | 4.63 |
| 5 | C1-Si2-C5-C6 -125°; Si2-C5-C6-O7 -99°; C5-C6-C8-O9 -9°; C6-C8-O9-H25 90°; C6-C8-C10-C11 -162°; hydrogen bond O9-H···O12 2.08 Å | 4.74 |